# Calculated enthalpies of homolysis (isolated molecules, 298.15 K, ±2 kJ/mol)

## C#CCc1ccnc(O)c1

{"bond": "C-C", "radicals_formed": "[C]#C + [CH2]c1ccnc(O)c1", "enthalpy_of_homolysis_kj_per_mol": 471}
{"bond": "C-C", "radicals_formed": "C#C[CH2] + Oc1c[c]ccn1", "enthalpy_of_homolysis_kj_per_mol": 379}
{"bond": "C-O", "radicals_formed": "C#CCc1c[c]ncc1 + hydroxyl radical ([OH])", "enthalpy_of_homolysis_kj_per_mol": 479}
{"bond": "C-H", "radicals_formed": "[C]#CCc1ccnc(O)c1 + hydrogen atom ([H])", "enthalpy_of_homolysis_kj_per_mol": 556}
{"bond": "C-H", "radicals_formed": "C#C[CH]c1ccnc(O)c1 + hydrogen atom ([H])", "enthalpy_of_homolysis_kj_per_mol": 334}
{"bond": "C-H", "radicals_formed": "C#CCc1[c]cnc(O)c1 + hydrogen atom ([H])", "enthalpy_of_homolysis_kj_per_mol": 482}
{"bond": "C-H", "radicals_formed": "C#CCc1c[c]nc(O)c1 + hydrogen atom ([H])", "enthalpy_of_homolysis_kj_per_mol": 455}
{"bond": "O-H", "radicals_formed": "C#CCc1ccnc([O])c1 + hydrogen atom ([H])", "enthalpy_of_homolysis_kj_per_mol": 403}
{"bond": "C-H", "radicals_formed": "C#CCc1[c]c(O)ncc1 + hydrogen atom ([H])", "enthalpy_of_homolysis_kj_per_mol": 478}

## C#Cc1ccnc(O)c1

{"bond": "C-C", "radicals_formed": "[C]#C + Oc1c[c]ccn1", "enthalpy_of_homolysis_kj_per_mol": 580}
{"bond": "C-O", "radicals_formed": "C#Cc1c[c]ncc1 + hydroxyl radical ([OH])", "enthalpy_of_homolysis_kj_per_mol": 482}
{"bond": "C-H", "radicals_formed": "[C]#Cc1ccnc(O)c1 + hydrogen atom ([H])", "enthalpy_of_homolysis_kj_per_mol": 560}
{"bond": "C-H", "radicals_formed": "C#Cc1[c]cnc(O)c1 + hydrogen atom ([H])", "enthalpy_of_homolysis_kj_per_mol": 485}
{"bond": "C-H", "radicals_formed": "C#Cc1c[c]nc(O)c1 + hydrogen atom ([H])", "enthalpy_of_homolysis_kj_per_mol": 456}
{"bond": "O-H", "radicals_formed": "C#Cc1ccnc([O])c1 + hydrogen atom ([H])", "enthalpy_of_homolysis_kj_per_mol": 409}
{"bond": "C-H", "radicals_formed": "C#Cc1[c]c(O)ncc1 + hydrogen atom ([H])", "enthalpy_of_homolysis_kj_per_mol": 486}

## C=C(C)c1ccnc(O)c1

{"bond": "C-C", "radicals_formed": "C=[C]c1ccnc(O)c1 + methyl radical ([CH3])", "enthalpy_of_homolysis_kj_per_mol": 396}
{"bond": "C-C", "radicals_formed": "C=[C]C + Oc1c[c]ccn1", "enthalpy_of_homolysis_kj_per_mol": 473}
{"bond": "C-O", "radicals_formed": "C=C(C)c1c[c]ncc1 + hydroxyl radical ([OH])", "enthalpy_of_homolysis_kj_per_mol": 482}
{"bond": "C-H", "radicals_formed": "[CH]=C(C)c1ccnc(O)c1 + hydrogen atom ([H])", "enthalpy_of_homolysis_kj_per_mol": 467}
{"bond": "C-H", "radicals_formed": "[CH2]C(=C)c1ccnc(O)c1 + hydrogen atom ([H])", "enthalpy_of_homolysis_kj_per_mol": 370}
{"bond": "C-H", "radicals_formed": "C=C(C)c1[c]cnc(O)c1 + hydrogen atom ([H])", "enthalpy_of_homolysis_kj_per_mol": 476}
{"bond": "C-H", "radicals_formed": "C=C(C)c1c[c]nc(O)c1 + hydrogen atom ([H])", "enthalpy_of_homolysis_kj_per_mol": 455}
{"bond": "O-H", "radicals_formed": "C=C(C)c1ccnc([O])c1 + hydrogen atom ([H])", "enthalpy_of_homolysis_kj_per_mol": 406}
{"bond": "C-H", "radicals_formed": "C=C(C)c1[c]c(O)ncc1 + hydrogen atom ([H])", "enthalpy_of_homolysis_kj_per_mol": 478}

## CC(=O)Cc1ccnc(O)c1

{"bond": "C-C", "radicals_formed": "methyl radical ([CH3]) + O=[C]Cc1ccnc(O)c1", "enthalpy_of_homolysis_kj_per_mol": 356}
{"bond": "C-C", "radicals_formed": "acetyl radical (C[C]=O) + [CH2]c1ccnc(O)c1", "enthalpy_of_homolysis_kj_per_mol": 302}
{"bond": "C-C", "radicals_formed": "[CH2]C(C)=O + Oc1c[c]ccn1", "enthalpy_of_homolysis_kj_per_mol": 406}
{"bond": "C-O", "radicals_formed": "CC(=O)Cc1c[c]ncc1 + hydroxyl radical ([OH])", "enthalpy_of_homolysis_kj_per_mol": 482}
{"bond": "C-H", "radicals_formed": "[CH2]C(=O)Cc1ccnc(O)c1 + hydrogen atom ([H])", "enthalpy_of_homolysis_kj_per_mol": 403}
{"bond": "C-H", "radicals_formed": "CC(=O)[CH]c1ccnc(O)c1 + hydrogen atom ([H])", "enthalpy_of_homolysis_kj_per_mol": 360}
{"bond": "C-H", "radicals_formed": "CC(=O)Cc1[c]cnc(O)c1 + hydrogen atom ([H])", "enthalpy_of_homolysis_kj_per_mol": 482}
{"bond": "C-H", "radicals_formed": "CC(=O)Cc1c[c]nc(O)c1 + hydrogen atom ([H])", "enthalpy_of_homolysis_kj_per_mol": 456}
{"bond": "O-H", "radicals_formed": "CC(=O)Cc1ccnc([O])c1 + hydrogen atom ([H])", "enthalpy_of_homolysis_kj_per_mol": 407}
{"bond": "C-H", "radicals_formed": "CC(=O)Cc1[c]c(O)ncc1 + hydrogen atom ([H])", "enthalpy_of_homolysis_kj_per_mol": 480}

## CC(=O)Nc1ccnc(O)c1

{"bond": "C-C", "radicals_formed": "methyl radical ([CH3]) + O=[C]Nc1ccnc(O)c1", "enthalpy_of_homolysis_kj_per_mol": 370}
{"bond": "C-N", "radicals_formed": "acetyl radical (C[C]=O) + [NH]c1ccnc(O)c1", "enthalpy_of_homolysis_kj_per_mol": 365}
{"bond": "C-N", "radicals_formed": "CC([NH])=O + Oc1c[c]ccn1", "enthalpy_of_homolysis_kj_per_mol": 463}
{"bond": "C-O", "radicals_formed": "CC(=O)Nc1c[c]ncc1 + hydroxyl radical ([OH])", "enthalpy_of_homolysis_kj_per_mol": 482}
{"bond": "C-H", "radicals_formed": "[CH2]C(=O)Nc1ccnc(O)c1 + hydrogen atom ([H])", "enthalpy_of_homolysis_kj_per_mol": 411}
{"bond": "N-H", "radicals_formed": "CC(=O)[N]c1ccnc(O)c1 + hydrogen atom ([H])", "enthalpy_of_homolysis_kj_per_mol": 424}
{"bond": "C-H", "radicals_formed": "CC(=O)Nc1[c]cnc(O)c1 + hydrogen atom ([H])", "enthalpy_of_homolysis_kj_per_mol": 481}
{"bond": "C-H", "radicals_formed": "CC(=O)Nc1c[c]nc(O)c1 + hydrogen atom ([H])", "enthalpy_of_homolysis_kj_per_mol": 455}
{"bond": "O-H", "radicals_formed": "CC(=O)Nc1ccnc([O])c1 + hydrogen atom ([H])", "enthalpy_of_homolysis_kj_per_mol": 407}
{"bond": "C-H", "radicals_formed": "CC(=O)Nc1[c]c(O)ncc1 + hydrogen atom ([H])", "enthalpy_of_homolysis_kj_per_mol": 482}

## CC(=O)Oc1ccnc(O)c1

{"bond": "C-C", "radicals_formed": "methyl radical ([CH3]) + O=[C]Oc1ccnc(O)c1", "enthalpy_of_homolysis_kj_per_mol": 390}
{"bond": "C-O", "radicals_formed": "acetyl radical (C[C]=O) + [O]c1ccnc(O)c1", "enthalpy_of_homolysis_kj_per_mol": 344}
{"bond": "C-O", "radicals_formed": "CC([O])=O + Oc1c[c]ccn1", "enthalpy_of_homolysis_kj_per_mol": 418}
{"bond": "C-O", "radicals_formed": "CC(=O)Oc1c[c]ncc1 + hydroxyl radical ([OH])", "enthalpy_of_homolysis_kj_per_mol": 482}
{"bond": "C-H", "radicals_formed": "[CH2]C(=O)Oc1ccnc(O)c1 + hydrogen atom ([H])", "enthalpy_of_homolysis_kj_per_mol": 412}
{"bond": "C-H", "radicals_formed": "CC(=O)Oc1[c]cnc(O)c1 + hydrogen atom ([H])", "enthalpy_of_homolysis_kj_per_mol": 482}
{"bond": "C-H", "radicals_formed": "CC(=O)Oc1c[c]nc(O)c1 + hydrogen atom ([H])", "enthalpy_of_homolysis_kj_per_mol": 456}
{"bond": "O-H", "radicals_formed": "CC(=O)Oc1ccnc([O])c1 + hydrogen atom ([H])", "enthalpy_of_homolysis_kj_per_mol": 408}
{"bond": "C-H", "radicals_formed": "CC(=O)Oc1[c]c(O)ncc1 + hydrogen atom ([H])", "enthalpy_of_homolysis_kj_per_mol": 483}